**Deprotonation enthalpies of CCc1ccc2c(C(N)=O)c[nH]c2c1 (computed, gas phase, 298.15 K, ±2 kJ/mol)**

| ion formed | atom | deprotonation enthalpy (kJ/mol) |
| --- | --- | --- |
| CCc1ccc2c(C(N)=O)c[n-]c2c1 | N | 1415.8 |
| CCc1ccc2c(C([NH-])=O)c[nH]c2c1 | N | 1493.4 |